# Conformers (calculated, gas phase, atoms numbered as in the SMILES, hydrogens last, ±0.004 eV)

## CCC1COCOC1

conformer  shape                                 ΔE (eV)
1          C1-C2-C3-C4 64°; C2 on C3 equatorial  0.000
2          C1-C2-C3-C4 61°; C2 on C3 equatorial  0.062
3          C1-C2-C3-C4 180°                      0.216
4          C1-C2-C3-C4 -178°                     0.254
5          C1-C2-C3-C4 -68°                      0.263

## O=C(O)[C@@H]1C(=O)N[C@@H]1c1ccco1

conformer  shape                                                                                    ΔE (eV)
1          O1-C2-O3-H14 -176°; O1-C2-C4-C5 152°; N7-C8-C9-C10 133°; hydrogen bond O3-H···O6 2.03 Å  0.000
2          O1-C2-O3-H14 -175°; O1-C2-C4-C5 149°; N7-C8-C9-C10 -23°; hydrogen bond O3-H···O6 2.04 Å  0.038
3          O1-C2-O3-H14 1°; O1-C2-C4-C5 16°; N7-C8-C9-C10 -27°                                      0.038
4          O1-C2-O3-H14 0°; O1-C2-C4-C5 157°; N7-C8-C9-C10 130°                                     0.075

## CC(=O)OC[C@@H](C)OC(=O)C[S@@](C)=O

conformer  shape                                                                                       ΔE (eV)
1          C1-C2-O4-C5 173°; C2-O4-C5-C6 -78°; O4-C5-C6-C7 -178°; C5-C6-O8-C9 99°; C6-O8-C9-O10 -6°    0.000
2          C1-C2-O4-C5 -173°; C2-O4-C5-C6 104°; O4-C5-C6-C7 176°; C5-C6-O8-C9 153°; C6-O8-C9-O10 4°    0.036
3          C1-C2-O4-C5 -179°; C2-O4-C5-C6 -180°; O4-C5-C6-C7 175°; C5-C6-O8-C9 158°; C6-O8-C9-O10 -5°  0.051
4          C1-C2-O4-C5 178°; C2-O4-C5-C6 -81°; O4-C5-C6-C7 177°; C5-C6-O8-C9 153°; C6-O8-C9-O10 2°     0.062
5          C1-C2-O4-C5 -180°; C2-O4-C5-C6 179°; O4-C5-C6-C7 66°; C5-C6-O8-C9 87°; C6-O8-C9-O10 -6°     0.085

## CC(=O)OC[C@@H](C)OC(=O)C[S@](C)=O

conformer  shape                                                                                     ΔE (eV)
1          C1-C2-O4-C5 176°; C2-O4-C5-C6 -75°; O4-C5-C6-C7 -176°; C5-C6-O8-C9 153°; C6-O8-C9-O10 8°  0.000
2          C1-C2-O4-C5 172°; C2-O4-C5-C6 -79°; O4-C5-C6-C7 -178°; C5-C6-O8-C9 96°; C6-O8-C9-O10 1°   0.017
3          C1-C2-O4-C5 178°; C2-O4-C5-C6 -95°; O4-C5-C6-C7 -57°; C5-C6-O8-C9 74°; C6-O8-C9-O10 7°    0.026
4          C1-C2-O4-C5 176°; C2-O4-C5-C6 -78°; O4-C5-C6-C7 -177°; C5-C6-O8-C9 147°; C6-O8-C9-O10 9°  0.060
5          C1-C2-O4-C5 173°; C2-O4-C5-C6 -78°; O4-C5-C6-C7 180°; C5-C6-O8-C9 94°; C6-O8-C9-O10 1°    0.075

## NC(=O)[C@@H](C(=O)c1nnn[nH]1)[C@@H]1CC[C@@H](C(N)=O)[C@@H]1F

conformer  shape                                                                                                                    ΔE (eV)
1          H21-N1-C2-O3 173°; N1-C2-C4-C5 84°; C2-C4-C5-O6 99°; C4-C5-C7-N8 0°; C2-C4-C12-C13 175°; hydrogen bond N1-H···N8 2.23 Å  0.000
2          H21-N1-C2-O3 -178°; N1-C2-C4-C5 154°; C2-C4-C5-O6 112°; C4-C5-C7-N8 -14°; C2-C4-C12-C13 177°                             0.041
3          H21-N1-C2-O3 179°; N1-C2-C4-C5 154°; C2-C4-C5-O6 112°; C4-C5-C7-N8 -12°; C2-C4-C12-C13 176°                              0.047
4          H21-N1-C2-O3 1°; N1-C2-C4-C5 80°; C2-C4-C5-O6 99°; C4-C5-C7-N8 -1°; C2-C4-C12-C13 176°; hydrogen bond N1-H···N8 2.23 Å   0.052

## NC(=O)[C@@H](C(=O)c1nnn[nH]1)[C@@H]1CC[C@@H](C(N)=O)[C@H]1F

conformer  shape                                                                                                                    ΔE (eV)
1          H21-N1-C2-O3 7°; N1-C2-C4-C5 87°; C2-C4-C5-O6 102°; C4-C5-C7-N8 0°; C2-C4-C12-C13 64°; hydrogen bond N1-H···N8 2.21 Å    0.000
2          H21-N1-C2-O3 8°; N1-C2-C4-C5 88°; C2-C4-C5-O6 100°; C4-C5-C7-N8 -1°; C2-C4-C12-C13 179°; hydrogen bond N1-H···N8 2.23 Å  0.012
3          H21-N1-C2-O3 5°; N1-C2-C4-C5 84°; C2-C4-C5-O6 100°; C4-C5-C7-N8 1°; C2-C4-C12-C13 64°; hydrogen bond N1-H···N8 2.21 Å    0.013
4          H21-N1-C2-O3 169°; N1-C2-C4-C5 157°; C2-C4-C5-O6 116°; C4-C5-C7-N8 -12°; C2-C4-C12-C13 -58°                              0.061